**Proton affinities (computed, isolated molecules, 298.15 K, machine-learned potential, ±0.5 kcal/mol)**

CC(=O)c1ncccn1:

| ion formed | atom | proton affinity (kcal/mol) |
| --- | --- | --- |
| CC(=O)c1nccc[nH+]1 | N | 218.4 |
| CC(=[OH+])c1ncccn1 | O | 208.1 |

CC(C)(C)c1ccnc(C(N)=O)n1:

| ion formed | atom | proton affinity (kcal/mol) |
| --- | --- | --- |
| CC(C)(C)c1ccnc(C(N)=O)[nH+]1 | N | 227.4 |
| CC(C)(C)c1cc[nH+]c(C(N)=O)n1 | N | 225.8 |
| CC(C)(C)c1ccnc(C(N)=[OH+])n1 | O | 222.6 |

CC(C)(C)c1ccnc(C2CC2)n1:

| ion formed | atom | proton affinity (kcal/mol) |
| --- | --- | --- |
| CC(C)(C)c1cc[nH+]c(C2CC2)n1 | N | 227.2 |
| CC(C)(C)c1ccnc(C2CC2)[nH+]1 | N | 225.2 |

CC(C)(C)c1ccnc(S)n1:

| ion formed | atom | proton affinity (kcal/mol) |
| --- | --- | --- |
| CC(C)(C)c1ccnc(S)[nH+]1 | N | 220.3 |
| CC(C)(C)c1cc[nH+]c(S)n1 | N | 219.5 |
| CC(C)(C)c1ccnc([SH2+])n1 | S | 187.6 |

CC(C)(C)c1ccnc([N+](=O)[O-])n1:

| ion formed | atom | proton affinity (kcal/mol) |
| --- | --- | --- |
| CC(C)(C)c1ccnc([N+](=O)[O-])[nH+]1 | N | 209.8 |
| CC(C)(C)c1cc[nH+]c([N+](=O)[O-])n1 | N | 208.9 |

CC(C)(C)c1nccc(-c2ccccc2)n1:

| ion formed | atom | proton affinity (kcal/mol) |
| --- | --- | --- |
| CC(C)(C)c1nc(-c2ccccc2)cc[nH+]1 | N | 229.0 |
| CC(C)(C)c1nccc(-c2ccccc2)[nH+]1 | N | 228.1 |

CC(C)(C)c1nccc(Br)n1:

| ion formed | atom | proton affinity (kcal/mol) |
| --- | --- | --- |
| CC(C)(C)c1nc(Br)cc[nH+]1 | N | 219.5 |
| CC(C)(C)c1nccc(Br)[nH+]1 | N | 217.0 |

CC(C)(C)c1nccc(CO)n1:

| ion formed | atom | proton affinity (kcal/mol) |
| --- | --- | --- |
| CC(C)(C)c1nccc(CO)[nH+]1 | N | 226.7 |
| CC(C)(C)c1nc(CO)cc[nH+]1 | N | 225.0 |

CC(C)(C)c1nccc(O)n1:

| ion formed | atom | proton affinity (kcal/mol) |
| --- | --- | --- |
| CC(C)(C)c1nc(O)cc[nH+]1 | N | 225.9 |
| CC(C)(C)c1nccc(O)[nH+]1 | N | 217.0 |
| CC(C)(C)c1nccc([OH2+])n1 | O | 171.1 |

CC(C)(C)c1nccc([N+](=O)[O-])n1:

| ion formed | atom | proton affinity (kcal/mol) |
| --- | --- | --- |
| CC(C)(C)c1nc([N+](=O)[O-])cc[nH+]1 | N | 210.0 |
| CC(C)(C)c1nccc([N+](=O)[O-])[nH+]1 | N | 209.6 |

CC(C)c1ccnc(C=O)n1:

| ion formed | atom | proton affinity (kcal/mol) |
| --- | --- | --- |
| CC(C)c1ccnc(C=O)[nH+]1 | N | 219.8 |
| CC(C)c1cc[nH+]c(C=O)n1 | N | 219.1 |
| CC(C)c1ccnc(C=[OH+])n1 | O | 200.9 |

CC(C)c1ccnc(CN)n1:

| ion formed | atom | proton affinity (kcal/mol) |
| --- | --- | --- |
| CC(C)c1ccnc(CN)[nH+]1 | N | 231.8 |
| CC(C)c1cc[nH+]c(CN)n1 | N | 231.6 |
| CC(C)c1ccnc(C[NH3+])n1 | N | 227.7 |